**Conformers, computed (isolated molecules, atoms numbered as in the SMILES, hydrogens last, machine-learned potential, ±0.4 kJ/mol)**

COC(=O)[C@@H]1CCCC[C@H](NS(=O)(=O)[C@@H]2CCCCN2)C1

{"conformer": "1", "shape": "C1-O2-C3-O4 2°; O2-C3-C5-C6 -156°; C9-C10-N11-S12 136°; C10-N11-S12-O13 -51°; N11-S12-C15-C16 -173°; S12 on C15 equatorial", "relative_energy_kj_per_mol": 0.0}
{"conformer": "2", "shape": "C1-O2-C3-O4 -1°; O2-C3-C5-C6 41°; C9-C10-N11-S12 133°; C10-N11-S12-O13 177°; N11-S12-C15-C16 -174°; S12 on C15 equatorial", "relative_energy_kj_per_mol": 1.9}
{"conformer": "3", "shape": "C1-O2-C3-O4 0°; O2-C3-C5-C6 70°; C9-C10-N11-S12 82°; C10-N11-S12-O13 -151°; N11-S12-C15-C16 -176°; S12 on C15 axial", "relative_energy_kj_per_mol": 4.0}
{"conformer": "4", "shape": "C1-O2-C3-O4 2°; O2-C3-C5-C6 -148°; C9-C10-N11-S12 144°; C10-N11-S12-O13 152°; N11-S12-C15-C16 -170°; S12 on C15 equatorial", "relative_energy_kj_per_mol": 4.8}
{"conformer": "5", "shape": "C1-O2-C3-O4 -1°; O2-C3-C5-C6 66°; C9-C10-N11-S12 148°; C10-N11-S12-O13 18°; N11-S12-C15-C16 -72°; S12 on C15 axial", "relative_energy_kj_per_mol": 5.1}

COC(=O)[C@@H]1CCCC[C@@H](OC(=O)[C@@H]2C[C@@H](C)S[C@@H]2NC(C)=O)C1

{"conformer": "1", "shape": "C1-O2-C3-O4 2°; O2-C3-C5-C6 -61°; C9-C10-O11-C12 -149°; C10-O11-C12-O13 7°; O11-C12-C14-C15 -151°", "relative_energy_kj_per_mol": 0.0}
{"conformer": "2", "shape": "C1-O2-C3-O4 5°; O2-C3-C5-C6 -160°; C9-C10-O11-C12 -155°; C10-O11-C12-O13 5°; O11-C12-C14-C15 -166°", "relative_energy_kj_per_mol": 10.4}
{"conformer": "3", "shape": "C1-O2-C3-O4 -1°; O2-C3-C5-C6 -170°; C9-C10-O11-C12 -154°; C10-O11-C12-O13 2°; O11-C12-C14-C15 -170°", "relative_energy_kj_per_mol": 13.0}
{"conformer": "4", "shape": "C1-O2-C3-O4 -2°; O2-C3-C5-C6 -79°; C9-C10-O11-C12 -82°; C10-O11-C12-O13 11°; O11-C12-C14-C15 -148°", "relative_energy_kj_per_mol": 14.5}
{"conformer": "5", "shape": "C1-O2-C3-O4 4°; O2-C3-C5-C6 -158°; C9-C10-O11-C12 -156°; C10-O11-C12-O13 3°; O11-C12-C14-C15 -136°", "relative_energy_kj_per_mol": 14.9}